Calculated isomers (isolated molecules, 298.15 K)

C7H12O3 (±0.2 kcal/mol)

isomer: ΔH relative to the lowest isomer listed (kcal/mol)
CC#C[C@@H](O)[C@@H](O)COC: 0.0
CC#C[C@@H](O)[C@H](O)COC: 1.0

C8H14 (±0.18 kcal/mol)

C=CCC/C=C/CC: 0.0
C=CCC/C=C\CC: 1.2

C9H14N2O4 (±0.2 kcal/mol)

O=C(O)[C@@H]1CCC[C@@H]2CCN[C@@]21[N+](=O)[O-]: 0.0
O=C(O)[C@@H]1CCC[C@H]2CCN[C@]21[N+](=O)[O-]: 3.7
O=C(O)[C@@H]1CCC[C@@H]2CCN[C@]21[N+](=O)[O-]: 5.4
O=C(O)[C@@H]1CCC[C@H]2CCN[C@@]21[N+](=O)[O-]: 6.1

C17H27N (±0.8 kcal/mol)

CC(C)(C)c1ncccc1CCC1CCCCC1: 0.0
CC(C)(C)[C@@H]1CCCC[C@@H]1NCc1ccccc1: 4.9

C10H10N2 (±0.2 kcal/mol)

C#C[C@@H]1N[C@H]1c1ccc(N)cc1: 0.0
C#C[C@@H]1N[C@@H]1c1ccc(N)cc1: 1.5

C15H17N (±0.3 kcal/mol)

N#Cc1ccc([C@@H]2C[C@H]3CCC[C@@H]2C3)cc1: 0.0
N#Cc1ccc([C@@H]2C[C@@H]3CCC[C@H]2C3)cc1: 0.9